## Conformers (computed, isolated molecules, atoms numbered as in the SMILES, hydrogens last, ±0.1 kcal/mol)

### Oc1nsc(CC/C=C\[C@@H]2CSC[C@@H]3CCCC[C@@H]32)n1

{"conformer": "1", "shape": "H21-O1-C2-N3 -166°; S4-C5-C6-C7 138°; C5-C6-C7-C8 -64°; C6-C7-C8-C9 110°; C8-C9-C10-C11 -130°; C9 on C10 equatorial; C15 on C14 equatorial; C18 on C19 axial; C13 on C14 axial; C10 on C19 equatorial", "energy_above_the_lowest_kcal_per_mol": 0.00}
{"conformer": "2", "shape": "H21-O1-C2-N3 180°; S4-C5-C6-C7 -70°; C5-C6-C7-C8 -60°; C6-C7-C8-C9 110°; C8-C9-C10-C11 -125°; C9 on C10 equatorial; C15 on C14 equatorial; C18 on C19 axial; C13 on C14 axial; C10 on C19 equatorial", "energy_above_the_lowest_kcal_per_mol": 3.38}
{"conformer": "3", "shape": "H21-O1-C2-N3 0°; S4-C5-C6-C7 -108°; C5-C6-C7-C8 176°; C6-C7-C8-C9 -108°; C8-C9-C10-C11 -159°; C9 on C10 equatorial; C15 on C14 equatorial; C18 on C19 axial; C13 on C14 axial; C10 on C19 equatorial", "energy_above_the_lowest_kcal_per_mol": 3.54}
{"conformer": "4", "shape": "H21-O1-C2-N3 -180°; S4-C5-C6-C7 -55°; C5-C6-C7-C8 -51°; C6-C7-C8-C9 -71°; C8-C9-C10-C11 -130°; C9 on C10 equatorial; C15 on C14 equatorial; C18 on C19 axial; C13 on C14 axial; C10 on C19 equatorial", "energy_above_the_lowest_kcal_per_mol": 4.74}
{"conformer": "5", "shape": "H21-O1-C2-N3 -1°; S4-C5-C6-C7 109°; C5-C6-C7-C8 -68°; C6-C7-C8-C9 92°; C8-C9-C10-C11 168°; C9 on C10 equatorial; C15 on C14 equatorial; C18 on C19 axial; C13 on C14 axial; C10 on C19 equatorial", "energy_above_the_lowest_kcal_per_mol": 4.84}

### Oc1nsnc1/N=N/c1ccccc1

{"conformer": "1", "shape": "H15-O1-C2-N3 -180°; N5-C6-N7-N8 180°; N7-N8-C9-C10 -180°; hydrogen bond O1-H···N8 1.84 Å", "energy_above_the_lowest_kcal_per_mol": 0.00}
{"conformer": "2", "shape": "H15-O1-C2-N3 -180°; N5-C6-N7-N8 2°; N7-N8-C9-C10 5°", "energy_above_the_lowest_kcal_per_mol": 5.40}
{"conformer": "3", "shape": "H15-O1-C2-N3 1°; N5-C6-N7-N8 175°; N7-N8-C9-C10 179°", "energy_above_the_lowest_kcal_per_mol": 6.05}
{"conformer": "4", "shape": "H15-O1-C2-N3 1°; N5-C6-N7-N8 7°; N7-N8-C9-C10 0°", "energy_above_the_lowest_kcal_per_mol": 6.13}

### Oc1onnc1/N=C\[C@@H]1CCCSCC1

{"conformer": "1", "shape": "H16-O1-C2-O3 179°; N5-C6-N7-C8 4°; N7-C8-C9-C10 -80°", "energy_above_the_lowest_kcal_per_mol": 0.00}
{"conformer": "2", "shape": "H16-O1-C2-O3 -179°; N5-C6-N7-C8 -6°; N7-C8-C9-C10 -148°", "energy_above_the_lowest_kcal_per_mol": 0.19}
{"conformer": "3", "shape": "H16-O1-C2-O3 179°; N5-C6-N7-C8 5°; N7-C8-C9-C10 -80°", "energy_above_the_lowest_kcal_per_mol": 0.54}
{"conformer": "4", "shape": "H16-O1-C2-O3 180°; N5-C6-N7-C8 4°; N7-C8-C9-C10 -82°", "energy_above_the_lowest_kcal_per_mol": 1.01}

### Oc1scc(OC[C@@H]2CCS[C@@H]3CCNC[C@@H]23)c1F

{"conformer": "1", "shape": "H20-O1-C2-S3 -179°; C4-C5-O6-C7 1°; C5-O6-C7-C8 179°; O6-C7-C8-C9 -64°", "energy_above_the_lowest_kcal_per_mol": 0.00}
{"conformer": "2", "shape": "H20-O1-C2-S3 179°; C4-C5-O6-C7 0°; C5-O6-C7-C8 180°; O6-C7-C8-C9 69°", "energy_above_the_lowest_kcal_per_mol": 0.80}
{"conformer": "3", "shape": "H20-O1-C2-S3 180°; C4-C5-O6-C7 -1°; C5-O6-C7-C8 178°; O6-C7-C8-C9 -55°", "energy_above_the_lowest_kcal_per_mol": 1.58}
{"conformer": "4", "shape": "H20-O1-C2-S3 53°; C4-C5-O6-C7 1°; C5-O6-C7-C8 176°; O6-C7-C8-C9 -65°", "energy_above_the_lowest_kcal_per_mol": 1.74}
{"conformer": "5", "shape": "H20-O1-C2-S3 -180°; C4-C5-O6-C7 10°; C5-O6-C7-C8 103°; O6-C7-C8-C9 58°", "energy_above_the_lowest_kcal_per_mol": 2.19}

### Oc1scc(OC[C@@H]2CCS[C@H]3CCNC[C@@H]23)c1F

{"conformer": "1", "shape": "H20-O1-C2-S3 180°; C4-C5-O6-C7 2°; C5-O6-C7-C8 177°; O6-C7-C8-C9 -65°", "energy_above_the_lowest_kcal_per_mol": 0.00}
{"conformer": "2", "shape": "H20-O1-C2-S3 180°; C4-C5-O6-C7 1°; C5-O6-C7-C8 178°; O6-C7-C8-C9 58°", "energy_above_the_lowest_kcal_per_mol": 0.19}
{"conformer": "3", "shape": "H20-O1-C2-S3 177°; C4-C5-O6-C7 114°; C5-O6-C7-C8 166°; O6-C7-C8-C9 61°", "energy_above_the_lowest_kcal_per_mol": 2.74}
{"conformer": "4", "shape": "H20-O1-C2-S3 176°; C4-C5-O6-C7 116°; C5-O6-C7-C8 -179°; O6-C7-C8-C9 -177°", "energy_above_the_lowest_kcal_per_mol": 2.95}
{"conformer": "5", "shape": "H20-O1-C2-S3 62°; C4-C5-O6-C7 117°; C5-O6-C7-C8 -174°; O6-C7-C8-C9 -177°", "energy_above_the_lowest_kcal_per_mol": 4.36}

### Oc1scc(OC[C@@H]2CCS[C@H]3CCNC[C@H]23)c1F

{"conformer": "1", "shape": "H20-O1-C2-S3 -179°; C4-C5-O6-C7 2°; C5-O6-C7-C8 -180°; O6-C7-C8-C9 68°", "energy_above_the_lowest_kcal_per_mol": 0.00}
{"conformer": "2", "shape": "H20-O1-C2-S3 180°; C4-C5-O6-C7 -2°; C5-O6-C7-C8 -178°; O6-C7-C8-C9 -174°", "energy_above_the_lowest_kcal_per_mol": 1.59}
{"conformer": "3", "shape": "H20-O1-C2-S3 -179°; C4-C5-O6-C7 2°; C5-O6-C7-C8 178°; O6-C7-C8-C9 56°", "energy_above_the_lowest_kcal_per_mol": 1.85}
{"conformer": "4", "shape": "H20-O1-C2-S3 -180°; C4-C5-O6-C7 2°; C5-O6-C7-C8 180°; O6-C7-C8-C9 -59°", "energy_above_the_lowest_kcal_per_mol": 2.89}
{"conformer": "5", "shape": "H20-O1-C2-S3 178°; C4-C5-O6-C7 79°; C5-O6-C7-C8 -179°; O6-C7-C8-C9 67°", "energy_above_the_lowest_kcal_per_mol": 2.94}